**Electron affinities of radicals (computed, isolated molecules, 298.15 K, ±2 kJ/mol)**

radical: anion | electron affinity (kJ/mol)
[N-]=[N+]=CCC([O])CCO: [N-]=[N+]=CCC([O-])CCO | 289